**Conformers of CC(=O)C[C@@H]1C[C@H]1/C=C\C(C)C, calculated (gas phase, atoms numbered as in the SMILES, hydrogens last, ±0.1 kcal/mol)**

conformer: shape | ΔE (kcal/mol)
1: C1-C2-C4-C5 76°; C2-C4-C5-C6 139°; C6-C7-C8-C9 -158°; C8-C9-C10-C11 -107° | 0.00
2: C1-C2-C4-C5 -176°; C2-C4-C5-C6 150°; C6-C7-C8-C9 -161°; C8-C9-C10-C11 135° | 0.05
3: C1-C2-C4-C5 -175°; C2-C4-C5-C6 155°; C6-C7-C8-C9 -55°; C8-C9-C10-C11 -118° | 1.53
4: C1-C2-C4-C5 177°; C2-C4-C5-C6 -88°; C6-C7-C8-C9 148°; C8-C9-C10-C11 -114° | 1.92
5: C1-C2-C4-C5 -71°; C2-C4-C5-C6 159°; C6-C7-C8-C9 -61°; C8-C9-C10-C11 119° | 2.04